# Calculated conformers (isolated molecules, atoms numbered as in the SMILES, hydrogens last, machine-learned potential, ±0.1 kcal/mol)

## CC#C/C=N\C(=O)CC(N)=O

conformer,shape,relative energy (kcal/mol)
1,C4-N5-C6-O7 -107°; N5-C6-C8-C9 -131°; C6-C8-C9-N10 -48°; C8-C9-N10-H18 17°; hydrogen bond N10-H···O7 2.05 Å,0.00
2,C4-N5-C6-O7 -89°; N5-C6-C8-C9 172°; C6-C8-C9-N10 1°; C8-C9-N10-H18 -180°; hydrogen bond N10-H···O7 1.94 Å,1.65
3,C4-N5-C6-O7 -90°; N5-C6-C8-C9 167°; C6-C8-C9-N10 8°; C8-C9-N10-H18 -178°; hydrogen bond N10-H···O7 1.94 Å,1.65
4,C4-N5-C6-O7 90°; N5-C6-C8-C9 -168°; C6-C8-C9-N10 -10°; C8-C9-N10-H18 6°; hydrogen bond N10-H···O7 1.94 Å,1.66

19
CC#C/C=N\C(=O)CC(N)=O conformer 1, 0.00 kcal/mol
C -1.163 1.398 -2.096
C -0.049 1.527 -1.170
C 0.876 1.591 -0.393
C 1.967 1.489 0.522
N 2.021 0.637 1.475
C 0.934 -0.233 1.653
O 0.169 -0.094 2.580
C 0.845 -1.387 0.675
C -0.540 -1.555 0.056
N -1.569 -1.540 0.931
O -0.674 -1.741 -1.140
H -1.365 0.340 -2.259
H -2.053 1.868 -1.682
H -0.932 1.871 -3.048
H 2.812 2.156 0.393
H 1.556 -1.281 -0.137
H 1.076 -2.299 1.230
H -1.414 -1.177 1.858
H -2.497 -1.571 0.551

19
CC#C/C=N\C(=O)CC(N)=O conformer 2, 1.65 kcal/mol
C -3.002 0.166 -1.786
C -1.609 0.590 -1.782
C -0.455 0.951 -1.773
C 0.911 1.372 -1.758
N 1.694 1.281 -0.753
C 1.217 0.759 0.459
O 0.719 1.479 1.295
C 1.481 -0.721 0.594
C 1.211 -1.443 1.907
N 0.707 -0.715 2.921
O 1.457 -2.633 1.984
H -3.171 -0.575 -2.564
H -3.274 -0.267 -0.827
H -3.651 1.018 -1.978
H 1.313 1.796 -2.672
H 0.889 -1.226 -0.174
H 2.520 -0.911 0.326
H 0.528 -1.185 3.789
H 0.515 0.265 2.791

19
CC#C/C=N\C(=O)CC(N)=O conformer 3, 1.65 kcal/mol
C 2.637 -1.909 -1.263
C 1.833 -0.717 -1.498
C 1.160 0.267 -1.693
C 0.359 1.433 -1.907
N -0.728 1.695 -1.292
C -1.227 0.790 -0.341
O -1.991 -0.093 -0.661
C -0.761 1.107 1.059
C -1.405 0.434 2.263
N -2.273 -0.566 2.018
O -1.096 0.807 3.380
H 3.461 -1.681 -0.590
H 3.050 -2.278 -2.199
H 2.032 -2.694 -0.815
H 0.707 2.149 -2.643
H -0.824 2.183 1.215
H 0.306 0.870 1.093
H -2.720 -0.999 2.805
H -2.520 -0.796 1.070

19
CC#C/C=N\C(=O)CC(N)=O conformer 4, 1.66 kcal/mol
C -1.491 1.194 -2.924
C -1.720 0.941 -1.508
C -1.901 0.744 -0.329
C -2.104 0.504 1.067
N -1.177 0.244 1.905
C 0.160 0.201 1.478
O 0.853 1.192 1.499
C 0.598 -1.191 1.090
C 2.072 -1.505 0.870
N 2.925 -0.463 0.830
O 2.410 -2.664 0.714
H -0.546 0.760 -3.241
H -2.291 0.767 -3.524
H -1.456 2.266 -3.109
H -3.122 0.541 1.437
H 0.077 -1.437 0.161
H 0.222 -1.896 1.830
H 2.592 0.465 1.036
H 3.901 -0.664 0.717

## CC#C/C=N/C(=O)CC1CC1

conformer,shape,relative energy (kcal/mol)
1,C4-N5-C6-O7 -48°; N5-C6-C8-C9 -57°; C6-C8-C9-C10 -147°,0.00
2,C4-N5-C6-O7 -48°; N5-C6-C8-C9 -57°; C6-C8-C9-C10 -148°,0.01
3,C4-N5-C6-O7 -43°; N5-C6-C8-C9 -170°; C6-C8-C9-C10 88°,0.04
4,C4-N5-C6-O7 -43°; N5-C6-C8-C9 -172°; C6-C8-C9-C10 87°,0.04
5,C4-N5-C6-O7 42°; N5-C6-C8-C9 -72°; C6-C8-C9-C10 -148°,0.33

## CC#C/C=N\C(=O)CC1CC1

conformer,shape,relative energy (kcal/mol)
1,C4-N5-C6-O7 92°; N5-C6-C8-C9 171°; C6-C8-C9-C10 -84°,0.00
2,C4-N5-C6-O7 -91°; N5-C6-C8-C9 -167°; C6-C8-C9-C10 86°,0.00
3,C4-N5-C6-O7 88°; N5-C6-C8-C9 -174°; C6-C8-C9-C10 86°,0.37
4,C4-N5-C6-O7 90°; N5-C6-C8-C9 -170°; C6-C8-C9-C10 89°,0.37